# Isomers (computed, isolated molecules, 298.15 K)

## C5H7NO (±0.7 kJ/mol)

isomer,ΔH relative to the lowest isomer listed (kJ/mol)
CCO/C=C\C#N,6
CCO/C=C/C#N,0

## C9H8N2O4 (±1 kJ/mol)

isomer,ΔH relative to the lowest isomer listed (kJ/mol)
CC(=O)O/N=C\c1ccc([N+](=O)[O-])cc1,11
CC(=O)O/N=C/c1ccc([N+](=O)[O-])cc1,0

## C11H12FN (±1 kJ/mol)

isomer,ΔH relative to the lowest isomer listed (kJ/mol)
Fc1ccc([C@H]2C[N@@]2C2CC2)cc1,12
Fc1ccc([C@H]2C[N@]2C2CC2)cc1,0

## C7H8O6 (±2 kJ/mol)

isomer,ΔH relative to the lowest isomer listed (kJ/mol)
COC(=O)C(=O)CC(=O)C(=O)OC,139
COC(=O)C(=O)CC(=O)OC(C)=O,72
CC(=O)OC(=O)CC(=O)CC(=O)O,0

## C11H17N5OSSi (±3 kJ/mol)

isomer,ΔH relative to the lowest isomer listed (kJ/mol)
CN(C)c1ncc([Si](C)(C)C)nc1Sc1cnno1,16
CSc1nc(N(C)c2cc([Si](C)(C)C)nnn2)co1,0

## C12H26N2 (±1 kJ/mol)

isomer,ΔH relative to the lowest isomer listed (kJ/mol)
CC(C)[C@H]1NC[C@H](C)CN1C(C)(C)C,9
CC(C)[C@H]1NC[C@@H](C)CN1C(C)(C)C,0

## C8H13NO2S (±0.9 kJ/mol)

isomer,ΔH relative to the lowest isomer listed (kJ/mol)
C=C[C@H](OC/C=C\SC)C(N)=O,0
C=C[C@H](OC/C=C/SC)C(N)=O,0

## C11H20N2S (±1 kJ/mol)

isomer,ΔH relative to the lowest isomer listed (kJ/mol)
C1CC[C@H]2CS[C@H]3NCN[C@@H]3[C@@H]2CC1,11
C1CC[C@H]2CS[C@H]3NCN[C@H]3[C@H]2CC1,8
C1CC[C@H]2CS[C@H]3NCN[C@@H]3[C@H]2CC1,4
C1CC[C@H]2CS[C@H]3NCN[C@H]3[C@@H]2CC1,0